Calculated bonds broken and formed (isolated molecules, 298.15 K, bond dissociation enthalpies in kJ/mol, ±3 kJ/mol):

COC(N)C(CF)Oc1nc(F)no1 + C (methane) → COC(C)N + FCCOc1nc(F)no1: ΔH 25.9 kJ/mol
  broken: C-C in COC(N)C(CF)Oc1nc(F)no1 366.1, C-H in C (methane) 438.0
  formed: C-C in COC(C)N 362.2, C-H in FCCOc1nc(F)no1 416.0